**Computed geometry and vibrations (isolated molecules, Å, at the energy minimum)**

C#Cc1cc(N)cc(NC(=O)Nc2c[nH]nn2)c1S(N)(=O)=O, C11H11N7O3S

Frequencies (harmonic, cm-1): 19, 29, 51, 59, 66, 83, 95, 131, 135, 155, 168, 193, 216, 225, 260, 284, 322, 337, 341, 348, 358, 381, 405, 412, 417, 437, 499, 511, 519, 546, 578, 590, 609, 610, 617, 631, 647, 666, 678, 680, 686, 724, 737, 768, 788, 819, 830, 861, 896, 899, 973, 986, 1032, 1040, 1068, 1089, 1097, 1111, 1134, 1141, 1178, 1214, 1232, 1271, 1277, 1319, 1330, 1355, 1373, 1393, 1463, 1485, 1501, 1574, 1580, 1601, 1634, 1648, 1655, 1671, 1764, 2164, 3199, 3238, 3329, 3457, 3500, 3536, 3585, 3631, 3658, 3673, 3694
Zero-point energy: 623.0 kJ/mol
Entropy at 298.15 K (vibrations below 60 cm^-1 counted as 60): 620.4 J/(mol K)
Rotational constants (GHz): 0.499, 0.138, 0.110

33
C#Cc1cc(N)cc(NC(=O)Nc2c[nH]nn2)c1S(N)(=O)=O C11H11N7O3S
C 0.276 -0.760 -5.382
C 0.077 -0.328 -4.273
C -0.219 0.238 -2.990
C -1.021 1.369 -2.977
C -1.362 1.968 -1.763
N -2.199 3.068 -1.742
C -0.907 1.418 -0.571
C -0.105 0.275 -0.560
N 0.348 -0.268 0.637
C 0.106 0.175 1.916
O -0.557 1.148 2.228
N 0.712 -0.622 2.855
C 0.607 -0.401 4.217
C -0.043 0.569 4.938
N 0.240 0.221 6.218
N 1.000 -0.869 6.292
N 1.229 -1.257 5.066
C 0.253 -0.327 -1.788
S 1.303 -1.739 -1.926
N 0.355 -2.862 -2.648
O 1.562 -2.272 -0.614
O 2.394 -1.398 -2.774
H 0.476 -1.133 -6.357
H -1.379 1.773 -3.914
H -2.217 3.623 -2.579
H -2.173 3.618 -0.902
H -1.169 1.868 0.372
H 0.906 -1.103 0.528
H 1.262 -1.420 2.587
H -0.638 1.413 4.654
H -0.050 0.673 7.066
H 0.503 -2.912 -3.645
H 0.430 -3.747 -2.169

C#C[C@@H]1CCC[C@H]([N+](=O)[O-])O1, C7H9NO3

Frequencies (harmonic, cm-1): 33, 97, 117, 121, 216, 248, 292, 329, 395, 408, 454, 519, 535, 613, 652, 684, 697, 770, 844, 873, 910, 935, 950, 992, 1063, 1082, 1107, 1144, 1169, 1203, 1238, 1291, 1318, 1335, 1346, 1378, 1387, 1394, 1408, 1418, 1482, 1491, 1504, 1628, 2188, 2982, 3033, 3047, 3058, 3059, 3101, 3113, 3123, 3463
Zero-point energy: 414.1 kJ/mol
Entropy at 298.15 K (vibrations below 60 cm^-1 counted as 60): 414.0 J/(mol K)
Rotational constants (GHz): 1.916, 0.774, 0.598

20
C#C[C@@H]1CCC[C@H]([N+](=O)[O-])O1 C7H9NO3
C 3.476 1.395 0.043
C 2.298 1.151 0.012
C 0.865 0.879 0.029
C 0.377 0.435 1.404
C -1.107 0.096 1.338
C -1.366 -0.912 0.222
C -0.759 -0.375 -1.060
N -0.940 -1.406 -2.142
O -2.044 -1.403 -2.672
O -0.036 -2.180 -2.373
O 0.606 -0.134 -0.948
H 4.517 1.607 0.052
H 0.330 1.792 -0.266
H 0.569 1.231 2.123
H 0.958 -0.438 1.703
H -1.453 -0.303 2.290
H -1.682 1.006 1.145
H -0.883 -1.863 0.449
H -2.431 -1.084 0.074
H -1.297 0.505 -1.424

O=C(O)[C@@H]1C(=O)NC(=O)[C@@H]1Oc1ccccc1, C11H9NO5

Frequencies (harmonic, cm-1): 20, 49, 51, 75, 119, 147, 153, 198, 235, 273, 325, 402, 406, 419, 454, 472, 514, 570, 606, 620, 633, 648, 681, 698, 705, 758, 768, 777, 786, 837, 843, 893, 918, 926, 983, 1001, 1006, 1014, 1024, 1048, 1101, 1116, 1172, 1194, 1198, 1241, 1246, 1264, 1282, 1319, 1322, 1359, 1360, 1373, 1392, 1442, 1492, 1532, 1641, 1649, 1789, 1847, 1855, 3051, 3125, 3187, 3195, 3206, 3212, 3216, 3558, 3616
Zero-point energy: 506.1 kJ/mol
Entropy at 298.15 K (vibrations below 60 cm^-1 counted as 60): 495.9 J/(mol K)
Rotational constants (GHz): 0.832, 0.340, 0.263

26
O=C(O)[C@@H]1C(=O)NC(=O)[C@@H]1Oc1ccccc1 C11H9NO5
O -2.787 -0.773 -0.196
C -2.336 -0.869 -1.300
O -2.647 -1.870 -2.123
C -1.409 0.203 -1.861
C -0.589 -0.153 -3.089
O -0.903 -0.904 -3.984
N 0.574 0.571 -3.014
C 0.752 1.224 -1.796
O 1.651 1.975 -1.537
C -0.366 0.715 -0.873
O 0.138 -0.404 -0.178
C 0.565 -0.211 1.121
C 0.397 -1.292 1.977
C 0.826 -1.188 3.292
C 1.409 -0.011 3.752
C 1.569 1.060 2.884
C 1.155 0.968 1.556
H -2.179 -1.759 -2.972
H -2.052 1.035 -2.164
H 1.264 0.579 -3.749
H -0.730 1.482 -0.194
H -0.079 -2.187 1.604
H 0.691 -2.025 3.962
H 1.736 0.069 4.779
H 2.029 1.975 3.229
H 1.321 1.789 0.874

NCOC(=O)CC1CCC1, C7H13NO2

Frequencies (harmonic, cm-1): 23, 66, 75, 94, 140, 168, 216, 306, 336, 382, 408, 465, 593, 636, 713, 773, 797, 819, 892, 916, 935, 938, 944, 958, 970, 992, 1063, 1129, 1157, 1188, 1201, 1214, 1230, 1258, 1260, 1261, 1271, 1281, 1298, 1358, 1389, 1410, 1434, 1463, 1484, 1491, 1519, 1519, 1680, 1784, 3040, 3048, 3050, 3068, 3069, 3085, 3095, 3112, 3125, 3137, 3153, 3536, 3625
Zero-point energy: 526.6 kJ/mol
Entropy at 298.15 K (vibrations below 60 cm^-1 counted as 60): 431.4 J/(mol K)
Rotational constants (GHz): 4.582, 0.521, 0.494

23
NCOC(=O)CC1CCC1 C7H13NO2
N 2.364 -3.925 0.096
C 2.222 -2.569 0.478
O 0.911 -2.060 0.091
C 0.681 -0.781 0.428
O 1.488 -0.092 1.004
C -0.694 -0.336 0.002
C -0.954 1.120 0.305
C -2.276 1.745 -0.191
C -1.493 3.042 -0.493
C -0.199 2.200 -0.500
H 1.675 -4.512 0.543
H 2.282 -4.041 -0.904
H 2.974 -1.953 -0.007
H 2.315 -2.463 1.555
H -0.795 -0.533 -1.068
H -1.420 -0.983 0.500
H -0.825 1.308 1.371
H -3.112 1.794 0.504
H -2.608 1.265 -1.113
H -1.516 3.722 0.357
H -1.750 3.592 -1.395
H 0.701 2.619 -0.058
H 0.030 1.840 -1.505

C=C[C@@H](O/C=C/Cc1ccccc1)C1CC1, C15H18O

Frequencies (harmonic, cm-1): 15, 27, 28, 69, 86, 97, 121, 176, 185, 235, 255, 290, 313, 342, 347, 402, 410, 449, 486, 591, 603, 626, 643, 673, 710, 760, 781, 797, 835, 841, 859, 896, 900, 916, 930, 945, 950, 959, 988, 990, 1004, 1012, 1019, 1026, 1050, 1053, 1077, 1097, 1112, 1125, 1136, 1171, 1184, 1198, 1201, 1210, 1223, 1226, 1240, 1297, 1307, 1319, 1331, 1346, 1367, 1368, 1379, 1432, 1450, 1476, 1480, 1490, 1520, 1532, 1633, 1653, 1694, 1707, 2995, 3027, 3071, 3144, 3150, 3151, 3163, 3170, 3172, 3176, 3183, 3185, 3189, 3194, 3206, 3231, 3244, 3249
Zero-point energy: 763.0 kJ/mol
Entropy at 298.15 K (vibrations below 60 cm^-1 counted as 60): 526.9 J/(mol K)
Rotational constants (GHz): 0.916, 0.237, 0.209

34
C=C[C@@H](O/C=C/Cc1ccccc1)C1CC1 C15H18O
C 2.471 0.473 -2.784
C 1.265 1.012 -2.630
C 0.768 1.662 -1.370
O 1.681 1.528 -0.287
C 1.663 0.361 0.407
C 0.993 -0.760 0.131
C 1.046 -1.953 1.037
C -0.306 -2.312 1.613
C -1.037 -1.370 2.338
C -2.272 -1.696 2.882
C -2.802 -2.971 2.703
C -2.086 -3.913 1.976
C -0.846 -3.583 1.436
C 0.541 3.132 -1.582
C -0.436 3.844 -0.698
C -0.785 3.570 -2.135
H 3.175 0.440 -1.965
H 2.774 0.051 -3.730
H 0.567 1.038 -3.459
H -0.188 1.209 -1.078
H 2.299 0.436 1.279
H 0.383 -0.843 -0.759
H 1.432 -2.819 0.495
H 1.745 -1.754 1.853
H -0.633 -0.374 2.469
H -2.825 -0.956 3.446
H -3.763 -3.225 3.125
H -2.489 -4.905 1.828
H -0.291 -4.323 0.873
H 1.417 3.678 -1.903
H -0.213 4.861 -0.416
H -0.931 3.257 0.061
H -0.797 4.399 -2.825
H -1.521 2.804 -2.334

O=[N+]([O-])c1coc([N+](=O)[O-])n1, C3HN3O5

Frequencies (harmonic, cm-1): 41, 65, 136, 144, 274, 276, 346, 496, 508, 604, 604, 640, 760, 772, 829, 840, 841, 978, 1004, 1151, 1197, 1288, 1347, 1388, 1407, 1587, 1599, 1624, 1631, 3320
Zero-point energy: 165.7 kJ/mol
Entropy at 298.15 K (vibrations below 60 cm^-1 counted as 60): 392.4 J/(mol K)
Rotational constants (GHz): 3.280, 0.663, 0.551

12
O=[N+]([O-])c1coc([N+](=O)[O-])n1 C3HN3O5
O -2.317 1.588 1.522
N -1.620 0.588 1.651
O -1.644 -0.202 2.571
C -0.682 0.352 0.579
C -0.526 1.119 -0.526
O 0.452 0.537 -1.266
C 0.802 -0.534 -0.539
N 1.854 -1.376 -1.085
O 2.172 -2.337 -0.415
O 2.311 -1.033 -2.162
N 0.178 -0.715 0.568
H -0.982 2.015 -0.898